**Computed tautomeric equilibria (isolated molecules, 298.15 K, from a machine-learned potential, ±1.9 kJ/mol)**

tautomer A,tautomer B,ΔH (A to B) (kJ/mol),ΔG (A to B) (kJ/mol),B at equilibrium (%)
CC(C)CN(C)C(=O)CBr,CC(C)CN(C)C(O)=CBr,88,89,<1
COCCCCC(=O)OC,COCCCC=C(O)OC,97,103,<1